# Electron affinities of radicals, calculated (gas phase, 298.15 K, machine-learned potential, ±0.7 kcal/mol)

{"radical": "COC(=O)[CH]Sc1cncc(Cl)c1", "anion": "COC(=O)[CH-]Sc1cncc(Cl)c1", "electron_affinity_kcal_per_mol": 57.0}
{"radical": "COC(=O)[CH][Si](C)(C)c1c(F)ccc(C(F)F)c1SCS", "anion": "COC(=O)[CH-][Si](C)(C)c1c(F)ccc(C(F)F)c1SCS", "electron_affinity_kcal_per_mol": 61.7}
{"radical": "COC(=O)C[Si](C)(C)c1c(F)ccc(C(F)F)c1SC[S]", "anion": "COC(=O)C[Si](C)(C)c1c(F)ccc(C(F)F)c1SC[S-]", "electron_affinity_kcal_per_mol": 66.5}
{"radical": "COC(=O)[CH][Si](C)(C)c1nnsc1Br", "anion": "COC(=O)[CH-][Si](C)(C)c1nnsc1Br", "electron_affinity_kcal_per_mol": 59.3}
{"radical": "COC(=O)[CH][Si](C)(c1nnon1)C(NO)B(O)O", "anion": "COC(=O)[CH-][Si](C)(c1nnon1)C(NO)B(O)O", "electron_affinity_kcal_per_mol": 73.7}
{"radical": "COC(=O)C[Si](C)(c1nnon1)C(NO)B([O])O", "anion": "COC(=O)C[Si](C)(c1nnon1)C(NO)B([O-])O", "electron_affinity_kcal_per_mol": 91.7}
{"radical": "COC(=O)[CH]c1cncc(O)c1", "anion": "COC(=O)[CH-]c1cncc(O)c1", "electron_affinity_kcal_per_mol": 52.4}
{"radical": "COC(=O)Cc1cncc([O])c1", "anion": "COC(=O)Cc1cncc([O-])c1", "electron_affinity_kcal_per_mol": 61.5}
{"radical": "COC(=O)[CH]c1cnccc1Nc1ccnnc1", "anion": "COC(=O)[CH-]c1cnccc1Nc1ccnnc1", "electron_affinity_kcal_per_mol": 64.1}
{"radical": "COC(=O)Cc1cnccc1[N]c1ccnnc1", "anion": "COC(=O)Cc1cnccc1[N-]c1ccnnc1", "electron_affinity_kcal_per_mol": 74.8}
{"radical": "COC(=O)[CH]c1cnnc(B(O)O)n1", "anion": "COC(=O)[CH-]c1cnnc(B(O)O)n1", "electron_affinity_kcal_per_mol": 77.2}
{"radical": "COC(=O)Cc1cnnc(B([O])O)n1", "anion": "COC(=O)Cc1cnnc(B([O-])O)n1", "electron_affinity_kcal_per_mol": 76.7}
{"radical": "COC(=O)N(C(=O)C(C1=CC(Br)=N[N]1)C(S)Br)C1COCO1", "anion": "COC(=O)N(C(=O)C(c1cc(Br)n[n-]1)C(S)Br)C1COCO1", "electron_affinity_kcal_per_mol": 90.3}
{"radical": "COC(=O)N(C(=O)C(c1cc(Br)n[nH]1)C([S])Br)C1COCO1", "anion": "COC(=O)N(C(=O)C(c1cc(Br)n[nH]1)C([S-])Br)C1COCO1", "electron_affinity_kcal_per_mol": 79.6}
{"radical": "COC(=O)N(Cc1nnns1)C1CCC[N]1", "anion": "COC(=O)N(Cc1nnns1)C1CCC[N-]1", "electron_affinity_kcal_per_mol": 50.6}
{"radical": "COC(=O)N([NH])c1ccsc1", "anion": "COC(=O)N([NH-])c1ccsc1", "electron_affinity_kcal_per_mol": 26.8}
{"radical": "COC(=O)N([O])c1ccc(OC2CCSCC2)nn1", "anion": "COC(=O)N([O-])c1ccc(OC2CCSCC2)nn1", "electron_affinity_kcal_per_mol": 47.1}